Calculated isomers (gas phase, 298.15 K)

**C10H21N (±2 kJ/mol)**

isomer: relative enthalpy (kJ/mol)
CN(C)C1CCCCCCC1: 81
CC(C)[C@H]1CCCCCNC1: 45
CC[C@H]1CCC[C@@H](NC)CC1: 31
CC(C)(C)[C@H]1CCCCNC1: 25
CC(C)[C@]1(C)CCCCCN1: 13
C[C@H]1CNCC[C@H]1C(C)(C)C: 7
CN[C@@H]1CC[C@@H](C(C)C)CC1: 1
C[C@H]1CCCN[C@H]1C(C)(C)C: 0

**C4H5F3O3S2 (±2 kJ/mol)**

CS(=O)(=O)C(=S)COC(F)(F)F: 166
O=C(O)CSSCOC(F)(F)F: 0

**C8H16N2O2 (±0.9 kJ/mol)**

CN[C@H](O)[C@@H]1C[C@@H]1N(C)C(C)=O: 15
CN[C@H](O)[C@H]1C[C@H]1N(C)C(C)=O: 8
CN[C@H](O)[C@H]1C[C@@H]1N(C)C(C)=O: 0

**C13H15F (±3 kJ/mol)**

Fc1ccc([C@H]2C[C@@H]2C2CCC2)cc1: 35
FC[C@H]1C[C@H]1/C=C/Cc1ccccc1: 20
CC/C=C/[C@H]1C[C@H]1c1ccc(F)cc1: 11
Cc1ccc(/C=C/[C@H]2C[C@@H]2CF)cc1: 0

**C11H13N3O5 (±1.2 kJ/mol)**

COC(=O)c1cc(OCNC(C)=O)cnc1/C=N/O: 4
COC(=O)c1cc(OCNC(C)=O)cnc1/C=N\O: 0

**C10H21NO3Si (±3 kJ/mol)**

CO[C@H]1CC[C@@](C)([Si](C)(C)C[N+](=O)[O-])C1: 333
C[Si](C)(CCO)[C@H]1C[C@@H](C(=O)O)C[C@H]1N: 0